Distorted molecules, calculated positions (Å) and forces (eV/Å, ±0.009). Atoms in the order of the SMILES, hydrogens last

**Cc1ccc(N(S)C(=O)O)cc1**

Energy above the relaxed shape: 5.845 eV

Positions:
C1 2.412 2.286 1.197
C2 1.315 1.323 0.719
C3 0.333 1.884 -0.123
C4 -0.605 0.873 -0.581
C5 -0.536 -0.363 -0.393
N6 -1.460 -1.203 -0.873
S7 -1.714 -1.340 -2.802
C8 -2.263 -2.138 -0.034
O9 -2.138 -2.123 1.007
O10 -3.041 -2.825 -0.752
C11 0.500 -0.949 0.410
C12 1.454 0.075 0.903
H13 2.055 2.694 2.254
H14 2.582 3.258 0.629
H15 3.405 1.861 1.378
H16 0.275 3.009 -0.331
H17 -1.374 1.362 -1.394
H18 -0.764 -2.096 -2.902
H19 -3.457 -3.386 -0.047
H20 0.610 -1.852 0.627
H21 2.104 -0.432 1.411

Forces:
C1 -0.690 2.061 2.463
C2 1.477 8.560 -1.973
C3 -1.104 -1.711 0.348
C4 -1.163 12.764 -4.058
C5 2.833 -8.045 3.393
N6 -4.370 -3.760 -4.253
S7 -2.767 3.111 3.450
C8 2.317 4.642 -19.293
O9 2.191 -0.234 21.407
O10 -3.268 -3.434 -1.018
C11 -0.051 11.921 -1.944
C12 -5.324 -7.741 -2.074
H13 0.816 -0.799 -1.866
H14 -0.558 -1.504 0.200
H15 -0.375 -0.282 -0.178
H16 -0.053 -2.087 0.207
H17 1.497 -1.712 2.221
H18 3.393 -2.719 -0.521
H19 -0.048 0.273 -1.321
H20 0.732 -7.632 1.603
H21 4.518 -1.671 3.206

Bond to hydrogen, length, relaxed length, force on H away from its neighbour:
C1–H13 1.188 1.090 -2.180
C1–H14 1.139 1.089 -1.467
C1–H15 1.095 1.090 -0.260
C3–H16 1.146 1.082 -2.084
C4–H17 1.221 1.082 -3.107
S7–H18 1.218 1.343 4.376
O10–H19 0.992 0.963 -1.073
C11–H20 0.935 1.079 7.827
C12–H21 0.968 1.083 5.590

**[SiH3]c1ccc(C2CCC2)cc1**

Energy above the relaxed shape: 1.860 eV

Positions:
Si1 -3.094 -3.038 -1.260
C2 -1.910 -1.612 -0.742
C3 -0.466 -1.873 -0.738
C4 0.366 -0.918 -0.224
C5 -0.085 0.280 0.117
C6 0.778 1.533 0.503
C7 1.966 1.226 1.614
C8 2.922 2.134 0.872
C9 2.040 1.846 -0.309
C10 -1.491 0.585 0.143
C11 -2.294 -0.399 -0.273
H12 -2.523 -4.361 -0.838
H13 -3.353 -2.918 -2.653
H14 -4.233 -2.880 -0.501
H15 -0.055 -2.804 -0.973
H16 1.431 -1.070 -0.232
H17 0.259 2.458 0.916
H18 1.618 1.418 2.674
H19 2.292 0.137 1.605
H20 3.917 1.823 0.879
H21 2.751 3.152 1.177
H22 2.408 1.124 -0.961
H23 1.774 2.697 -0.948
H24 -1.864 1.550 0.485
H25 -3.454 -0.208 -0.221

Forces:
Si1 2.665 0.530 0.688
C2 2.786 -3.169 -0.838
C3 -3.244 0.839 0.740
C4 1.847 -1.314 -1.109
C5 -2.173 6.594 1.836
C6 2.145 -2.663 2.209
C7 -2.081 -1.577 2.183
C8 -2.076 0.029 0.526
C9 -1.511 3.235 -1.919
C10 2.889 0.368 0.306
C11 -5.669 0.321 -0.021
H12 0.006 0.377 -0.414
H13 -0.259 -0.196 -1.076
H14 -2.023 0.285 1.018
H15 0.282 -1.349 -0.610
H16 0.327 -0.258 0.096
H17 0.255 -1.361 -1.087
H18 0.749 0.040 -0.937
H19 -0.456 1.277 -0.316
H20 1.636 -0.120 -0.172
H21 0.465 0.414 0.225
H22 0.316 -1.773 -0.808
H23 0.720 0.107 -0.230
H24 0.216 -0.334 -0.156
H25 2.188 -0.305 -0.131

Bond to hydrogen, length, relaxed length, force on H away from its neighbour:
Si1–H12 1.501 1.476 -0.446
Si1–H13 1.422 1.477 1.085
Si1–H14 1.378 1.478 2.266
C3–H15 1.044 1.083 1.451
C4–H16 1.076 1.082 0.359
C6–H17 1.138 1.091 -1.617
C7–H18 1.132 1.086 -1.101
C7–H19 1.137 1.090 -1.352
C8–H20 1.042 1.087 1.596
C8–H21 1.076 1.088 0.381
C9–H22 1.040 1.090 1.849
C9–H23 1.097 1.088 0.042
C10–H24 1.090 1.083 -0.419
C11–H25 1.177 1.084 -2.212